## Conformers of C=C[C@H](CC#N)O/C=C/SC (computed, isolated molecules, atoms numbered as in the SMILES, hydrogens last, ±0.1 kcal/mol)

conformer,shape,relative energy (kcal/mol)
1,C1-C2-C3-C4 121°; C2-C3-C4-C5 66°; C2-C3-O7-C8 -159°; C3-O7-C8-C9 -1°; C8-C9-S10-C11 -119°,0.00
2,C1-C2-C3-C4 -109°; C2-C3-C4-C5 177°; C2-C3-O7-C8 -79°; C3-O7-C8-C9 3°; C8-C9-S10-C11 113°,0.03
3,C1-C2-C3-C4 122°; C2-C3-C4-C5 174°; C2-C3-O7-C8 -150°; C3-O7-C8-C9 -160°; C8-C9-S10-C11 -110°,0.98
4,C1-C2-C3-C4 -11°; C2-C3-C4-C5 72°; C2-C3-O7-C8 -79°; C3-O7-C8-C9 -1°; C8-C9-S10-C11 -116°,1.21
5,C1-C2-C3-C4 -112°; C2-C3-C4-C5 178°; C2-C3-O7-C8 -150°; C3-O7-C8-C9 -162°; C8-C9-S10-C11 -110°,1.41